Computed bond lengths and angles (gas phase, atoms numbered as in the SMILES, hydrogens last):

**C=C[C@@H](c1ccco1)[S@](C)=O**

bond: length (Å)
C1=C2: 1.333
C2-C3: 1.493
C3-C4: 1.477
C4:C5: 1.358
C5:C6: 1.431
C6:C7: 1.354
C7:O8: 1.361
C3-S9: 1.872
S9-C10: 1.796
S9=O11: 1.480
O8:C4: 1.368
C1-H12: 1.080
C1-H13: 1.082
C2-H14: 1.082
C3-H15: 1.090
C5-H16: 1.075
C6-H17: 1.075
C7-H18: 1.074
C10-H19: 1.088
C10-H20: 1.087
C10-H21: 1.088

angle: value (degrees)
C1-C2-C3: 123.0
C2-C3-C4: 115.6
C2-C3-S9: 108.9
C4-C3-S9: 110.3
C3-C4-C5: 132.1
C3-C4-O8: 117.5
C5-C4-O8: 110.2
C4-C5-C6: 106.3
C5-C6-C7: 106.2
C6-C7-O8: 110.7
C7-O8-C4: 106.7
C3-S9-C10: 97.4
C3-S9-O11: 106.7
C10-S9-O11: 106.1

**C=C[C@@H](C)SC#N**

bond: length (Å)
C1=C2: 1.331
C2-C3: 1.496
C3-C4: 1.516
C3-S5: 1.847
S5-C6: 1.687
C6#N7: 1.162
C1-H8: 1.080
C1-H9: 1.080
C2-H10: 1.083
C3-H11: 1.093
C4-H12: 1.087
C4-H13: 1.089
C4-H14: 1.089

angle: value (degrees)
C1-C2-C3: 124.7
C2-C3-C4: 115.9
C2-C3-S5: 109.1
C4-C3-S5: 111.1
C3-S5-C6: 98.3
S5-C6-N7: 179.4